Deprotonation enthalpies (calculated, gas phase, 298.15 K, from a machine-learned potential, ±0.6 kcal/mol)

CC(=O)Nc1cccc(CC(F)(F)F)c1

ion formed                       atom  deprotonation enthalpy (kcal/mol)
CC(=O)[N-]c1cccc(CC(F)(F)F)c1    N     344.3
[CH2-]C(=O)Nc1cccc(CC(F)(F)F)c1  C     364.9

C#Cc1cccc(OC(C)=O)c1Br

ion formed                   atom  deprotonation enthalpy (kcal/mol)
C#Cc1cccc(OC([CH2-])=O)c1Br  C     356.6
[C-]#Cc1cccc(OC(C)=O)c1Br    C     364.6

COC(O)Cc1ccc(C#N)cc1

ion formed               atom  deprotonation enthalpy (kcal/mol)
COC([O-])Cc1ccc(C#N)cc1  O     352.4

NCCCC1CC1

ion formed     atom  deprotonation enthalpy (kcal/mol)
[NH-]CCCC1CC1  N     394.2

CC(C)C1COC([N+](=O)[O-])C1

ion formed                     atom  deprotonation enthalpy (kcal/mol)
CC(C)C1CO[C-]([N+](=O)[O-])C1  C     363.3

COC(O)Cc1ccc(N)cc1

ion formed              atom  deprotonation enthalpy (kcal/mol)
COC([O-])Cc1ccc(N)cc1   O     362.3
COC(O)Cc1ccc([NH-])cc1  N     363.3

C#Cc1cccc([Si](C)(C)C)c1

ion formed                   atom  deprotonation enthalpy (kcal/mol)
[C-]#Cc1cccc([Si](C)(C)C)c1  C     370.2

NN1CCN(c2ccccc2)CC1

ion formed               atom  deprotonation enthalpy (kcal/mol)
[NH-]N1CCN(c2ccccc2)CC1  N     379.3

CC(=O)NC1CCC(C(N)=O)C1=O

ion formed                     atom  deprotonation enthalpy (kcal/mol)
CC(=O)NC1CC[C-](C(N)=O)C1=O    C     330.4
CC(=O)N[C-]1CCC(C(N)=O)C1=O    C     340.9
CC(=O)NC1CCC(C([NH-])=O)C1=O   N     345.8
CC(=O)[N-]C1CCC(C(N)=O)C1=O    N     346.1
[CH2-]C(=O)NC1CCC(C(N)=O)C1=O  C     368.5

CC(=O)Oc1cccc(C=CCN)c1

ion formed                   atom  deprotonation enthalpy (kcal/mol)
[CH2-]C(=O)Oc1cccc(C=CCN)c1  C     359.8
CC(=O)Oc1cccc(C=CC[NH-])c1   N     385.2